Bonds broken and formed, calculated (isolated molecules, 298.15 K, bond dissociation enthalpies in kcal/mol, from a machine-learned potential, ±0.5 kcal/mol)

C#CCN=CCCN + methane (C) → ethylacetylene (C#CCC) + N=CCCN
Broken: C-N in C#CCN=CCCN 62.1, C-H in methane (C) 104.7
Formed: C-C in ethylacetylene (C#CCC) 78.9, N-H in N=CCCN 89.6
ΔH = 166.8 - 168.5 = -1.7 kcal/mol

C#CCN=CCO + ammonia (N) → hydroxylamine (NO) + C#CCN=CC
Broken: O-C in C#CCN=CCO 85.1, N-H in ammonia (N) 107.2
Formed: O-N in hydroxylamine (NO) 63.6, C-H in C#CCN=CC 91.5
ΔH = 192.3 - 155.1 = 37.2 kcal/mol

C#CCN=CCOC(C)=O + hydrogen ([H][H]) → CN=CCOC(C)=O + acetylene (C#C)
Broken: C-C in C#CCN=CCOC(C)=O 110.3, H-H in hydrogen ([H][H]) 104.1
Formed: C-H in CN=CCOC(C)=O 88.8, C-H in acetylene (C#C) 133.2
ΔH = 214.4 - 222.0 = -7.6 kcal/mol

C#CCN=CCc1ccccc1 + hydrogen ([H][H]) → toluene (Cc1ccccc1) + C#CCN=C
Broken: C-C in C#CCN=CCc1ccccc1 79.0, H-H in hydrogen ([H][H]) 104.1
Formed: C-H in toluene (Cc1ccccc1) 89.5, C-H in C#CCN=C 97.6
ΔH = 183.1 - 187.1 = -4.0 kcal/mol